Bonds broken and formed (computed, gas phase, 298.15 K, bond dissociation enthalpies in kJ/mol, ±3 kJ/mol)

CC(=O)Oc1cnc(C2CC2)nc1 + water, O → acetic acid, CC(=O)O + Oc1cnc(C2CC2)nc1
Broken: C-O in CC(=O)Oc1cnc(C2CC2)nc1 315.8, O-H in water, O 496.4
Formed: C-O in acetic acid, CC(=O)O 457.5, O-H in Oc1cnc(C2CC2)nc1 361.4
ΔH = 812.2 - 818.9 = -6.7 kJ/mol

CS(=O)(=O)C(O)Cc1ccc(C(F)(F)F)cc1 + chlorine, ClCl → CS(=O)(=O)C(O)Cc1ccc(C(F)(F)F)c(Cl)c1 + hydrogen chloride, Cl
Broken: C-H in CS(=O)(=O)C(O)Cc1ccc(C(F)(F)F)cc1 477.4, Cl-Cl in chlorine, ClCl 242.0
Formed: C-Cl in CS(=O)(=O)C(O)Cc1ccc(C(F)(F)F)c(Cl)c1 397.8, H-Cl in hydrogen chloride, Cl 431.1
ΔH = 719.4 - 828.9 = -109.5 kJ/mol